# Proton affinities of CC(=O)OC(C#N)CC(F)F, computed (gas phase, 298.15 K, ±0.5 kcal/mol)

{"ion_formed": "CC(=O)OC(C#[NH+])CC(F)F", "atom": "N", "proton_affinity_kcal_per_mol": 189.2}
{"ion_formed": "CC(=[OH+])OC(C#N)CC(F)F", "atom": "O", "proton_affinity_kcal_per_mol": 188.0}